# Calculated bonds broken and formed (isolated molecules, 298.15 K, bond dissociation enthalpies in kcal/mol, ±0.5 kcal/mol)

CN(C)c1cnsc1 + hydrogen chloride (Cl) -> CN(C)c1cnsc1Cl + hydrogen ([H][H]); broken C-H in CN(C)c1cnsc1 116.9, Cl-H in hydrogen chloride (Cl) 103.0; formed C-Cl in CN(C)c1cnsc1Cl 95.4, H-H in hydrogen ([H][H]) 104.1; ΔH 219.9 - 199.5 = 20.4 kcal/mol